Electron affinities of radicals (computed, gas phase, 298.15 K, from a machine-learned potential, ±2 kJ/mol)

| radical | anion | electron affinity (kJ/mol) |
| --- | --- | --- |
| [CH2]C(=O)OC(=O)C=CC=C | C=CC=CC(=O)OC([CH2-])=O | 243.6 |
| ClC1=C[N]c2ccccc21 | Clc1c[n-]c2ccccc12 | 252.6 |
| CCc1ccc(OP([O])(=O)O)o1 | CCc1ccc(OP(=O)([O-])O)o1 | 352.6 |